Conformers (computed, isolated molecules, atoms numbered as in the SMILES, hydrogens last, machine-learned potential, ±0.4 kJ/mol):

**FC(F)(F)O[C@]12CCC[C@@H]1CC2**

conformer	shape	ΔE (kJ/mol)
1	F1-C2-O5-C6 89°; C2-O5-C6-C7 -66°	0.00
2	F1-C2-O5-C6 -65°; C2-O5-C6-C7 167°	25.59
3	F1-C2-O5-C6 74°; C2-O5-C6-C7 66°	29.10

**N#C[C@H](Cc1cccc(N)c1NOC(N)=O)c1nsc(F)n1**

conformer	shape	ΔE (kJ/mol)
1	C2-C3-C4-C5 80°; C3-C4-C5-C6 -87°; C8-C9-N10-H29 133°; C9-C11-N12-O13 118°; C11-N12-O13-C14 -81°; hydrogen bond N10-H···O16 2.05 Å; hydrogen bond N15-H···N22 2.17 Å	0.00
2	C2-C3-C4-C5 -178°; C3-C4-C5-C6 103°; C8-C9-N10-H29 11°; C9-C11-N12-O13 109°; C11-N12-O13-C14 -93°; hydrogen bond N10-H···O16 1.97 Å	8.89
3	C2-C3-C4-C5 61°; C3-C4-C5-C6 -102°; C8-C9-N10-H29 -139°; C9-C11-N12-O13 -109°; C11-N12-O13-C14 93°; hydrogen bond N10-H···O16 1.97 Å	11.14
4	C2-C3-C4-C5 -62°; C3-C4-C5-C6 -85°; C8-C9-N10-H29 -17°; C9-C11-N12-O13 -89°; C11-N12-O13-C14 112°; hydrogen bond N10-H···O16 1.97 Å; hydrogen bond N12-H···O16 2.09 Å	19.07
5	C2-C3-C4-C5 -57°; C3-C4-C5-C6 -72°; C8-C9-N10-H29 166°; C9-C11-N12-O13 85°; C11-N12-O13-C14 121°; hydrogen bond N12-H···O16 1.98 Å	22.25

**C=CCC(=O)[C@H](O)c1ccc(OC)cc1**

conformer	shape	ΔE (kJ/mol)
1	C1-C2-C3-C4 -121°; C2-C3-C4-O5 -110°; C3-C4-C6-O7 -177°; C4-C6-O7-H22 1°; C4-C6-C8-C9 -104°; hydrogen bond O7-H···O5 1.96 Å	0.00
2	C1-C2-C3-C4 -116°; C2-C3-C4-O5 -90°; C3-C4-C6-O7 -173°; C4-C6-O7-H22 -1°; C4-C6-C8-C9 -105°; hydrogen bond O7-H···O5 1.97 Å	0.26
3	C1-C2-C3-C4 -128°; C2-C3-C4-O5 -23°; C3-C4-C6-O7 178°; C4-C6-O7-H22 4°; C4-C6-C8-C9 69°; hydrogen bond O7-H···O5 1.97 Å	0.27
4	C1-C2-C3-C4 127°; C2-C3-C4-O5 31°; C3-C4-C6-O7 -172°; C4-C6-O7-H22 -2°; C4-C6-C8-C9 69°; hydrogen bond O7-H···O5 1.98 Å	0.97
5	C1-C2-C3-C4 127°; C2-C3-C4-O5 30°; C3-C4-C6-O7 -172°; C4-C6-O7-H22 -2°; C4-C6-C8-C9 65°; hydrogen bond O7-H···O5 1.98 Å	1.05